Enthalpies of homolysis (calculated, gas phase, 298.15 K, ±0.6 kcal/mol)

CCc1cccc(NCC(C)=O)c1

| bond | radicals formed | enthalpy of homolysis (kcal/mol) |
| --- | --- | --- |
| C-C | [CH3] (methyl radical) + [CH2]c1cccc(NCC(C)=O)c1 | 77.4 |
| C-C | [CH2]C (ethyl radical) + CC(=O)CNc1c[c]ccc1 | 101.8 |
| C-N | CCc1c[c]ccc1 + CC(=O)C[NH] | 101.1 |
| C-N | CCc1cccc([NH])c1 + [CH2]C(C)=O | 68.4 |
| C-C | [CH2]Nc1cccc(CC)c1 + C[C]=O (acetyl radical) | 75.7 |
| C-C | CCc1cccc(NC[C]=O)c1 + [CH3] (methyl radical) | 87.1 |
| C-H | [CH2]Cc1cccc(NCC(C)=O)c1 + [H] (hydrogen atom) | 101.5 |
| C-H | C[CH]c1cccc(NCC(C)=O)c1 + [H] (hydrogen atom) | 87.2 |
| C-H | CCc1[c]ccc(NCC(C)=O)c1 + [H] (hydrogen atom) | 113.6 |
| C-H | CCc1c[c]cc(NCC(C)=O)c1 + [H] (hydrogen atom) | 112.2 |
| C-H | CCc1cc[c]c(NCC(C)=O)c1 + [H] (hydrogen atom) | 112.8 |
| N-H | CCc1cccc([N]CC(C)=O)c1 + [H] (hydrogen atom) | 90.1 |
| C-H | CCc1cccc(N[CH]C(C)=O)c1 + [H] (hydrogen atom) | 75.4 |
| C-H | [CH2]C(=O)CNc1cccc(CC)c1 + [H] (hydrogen atom) | 96.1 |
| C-H | CCc1[c]c(NCC(C)=O)ccc1 + [H] (hydrogen atom) | 112.5 |

C[N+]([O-])=Cc1ccncc1

| bond | radicals formed | enthalpy of homolysis (kcal/mol) |
| --- | --- | --- |
| C-C | [CH]=[N+](C)[O-] + [c]1ccncc1 | 122.2 |
| C-H | [CH2][N+]([O-])=Cc1ccncc1 + [H] (hydrogen atom) | 93.4 |
| C-H | C[N+]([O-])=[C]c1ccncc1 + [H] (hydrogen atom) | 113.6 |
| C-H | C[N+]([O-])=Cc1[c]cncc1 + [H] (hydrogen atom) | 113.0 |
| C-H | C[N+]([O-])=Cc1c[c]ncc1 + [H] (hydrogen atom) | 107.4 |

CC(C)c1cc2ccccc2[nH]1

| bond | radicals formed | enthalpy of homolysis (kcal/mol) |
| --- | --- | --- |
| C-C | [CH3] (methyl radical) + C[CH]c1cc2ccccc2[nH]1 | 73.8 |
| C-C | C[CH]C (isopropyl radical) + [c]1cc2ccccc2[nH]1 | 108.7 |
| C-H | [CH2]C(C)c1cc2ccccc2[nH]1 + [H] (hydrogen atom) | 101.4 |
| C-H | C[C](C)c1cc2ccccc2[nH]1 + [H] (hydrogen atom) | 83.3 |
| C-H | CC(C)c1[c]c2ccccc2[nH]1 + [H] (hydrogen atom) | 119.7 |
| C-H | CC(C)c1cc2[c]cccc2[nH]1 + [H] (hydrogen atom) | 112.9 |
| C-H | CC(C)c1cc2c[c]ccc2[nH]1 + [H] (hydrogen atom) | 112.9 |
| C-H | CC(C)c1cc2cc[c]cc2[nH]1 + [H] (hydrogen atom) | 112.9 |
| C-H | CC(C)c1cc2ccc[c]c2[nH]1 + [H] (hydrogen atom) | 113.1 |
| N-H | CC(C)C1=Cc2ccccc2[N]1 + [H] (hydrogen atom) | 90.7 |

CC(=O)Oc1cc(Br)nc(N(C)C)n1

| bond | radicals formed | enthalpy of homolysis (kcal/mol) |
| --- | --- | --- |
| C-C | [CH3] (methyl radical) + CN(C)c1nc(Br)cc(O[C]=O)n1 | 91.9 |
| C-O | C[C]=O (acetyl radical) + CN(C)c1nc([O])cc(Br)n1 | 82.5 |
| C-O | CC([O])=O + CN(C)c1n[c]cc(Br)n1 | 97.7 |
| C-Br | CC(=O)Oc1c[c]nc(N(C)C)n1 + [Br] (bromine atom) | 77.4 |
| C-N | CC(=O)Oc1cc(Br)n[c]n1 + C[N]C | 105.9 |
| C-N | C[N]c1nc(Br)cc(OC(C)=O)n1 + [CH3] (methyl radical) | 84.6 |
| C-H | [CH2]C(=O)Oc1cc(Br)nc(N(C)C)n1 + [H] (hydrogen atom) | 98.6 |
| C-H | CC(=O)Oc1[c]c(Br)nc(N(C)C)n1 + [H] (hydrogen atom) | 116.9 |
| C-H | [CH2]N(C)c1nc(Br)cc(OC(C)=O)n1 + [H] (hydrogen atom) | 91.9 |